## Calculated conformers (isolated molecules, atoms numbered as in the SMILES, hydrogens last, from a machine-learned potential, ±0.4 kJ/mol)

### O=C(O)c1ccc(C(=O)NCOCc2ccnnc2)cc1

| conformer | shape | relative energy (kJ/mol) |
| --- | --- | --- |
| 1 | O1-C2-O3-H22 1°; O1-C2-C4-C5 -179°; C6-C7-C8-O9 148°; C7-C8-N10-C11 172°; C8-N10-C11-O12 -97° | 0.0 |
| 2 | O1-C2-O3-H22 1°; O1-C2-C4-C5 -180°; C6-C7-C8-O9 148°; C7-C8-N10-C11 172°; C8-N10-C11-O12 -97° | 5.8 |
| 3 | O1-C2-O3-H22 0°; O1-C2-C4-C5 177°; C6-C7-C8-O9 29°; C7-C8-N10-C11 -172°; C8-N10-C11-O12 97° | 6.0 |
| 4 | O1-C2-O3-H22 0°; O1-C2-C4-C5 180°; C6-C7-C8-O9 23°; C7-C8-N10-C11 178°; C8-N10-C11-O12 -100° | 8.0 |
| 5 | O1-C2-O3-H22 0°; O1-C2-C4-C5 1°; C6-C7-C8-O9 23°; C7-C8-N10-C11 172°; C8-N10-C11-O12 -80° | 14.9 |

### Cc1ccc([C@H]2O[C@@H]2Oc2ccccc2)cc1

| conformer | shape | relative energy (kJ/mol) |
| --- | --- | --- |
| 1 | C4-C5-C6-O7 162°; O7-C8-O9-C10 86°; C8-O9-C10-C11 -21° | 0.0 |
| 2 | C4-C5-C6-O7 -17°; O7-C8-O9-C10 -162°; C8-O9-C10-C11 -171° | 4.8 |
| 3 | C4-C5-C6-O7 -17°; O7-C8-O9-C10 -160°; C8-O9-C10-C11 -172° | 4.8 |
| 4 | C4-C5-C6-O7 -17°; O7-C8-O9-C10 -157°; C8-O9-C10-C11 6° | 4.8 |